Computed bonds broken and formed (isolated molecules, 298.15 K, bond dissociation enthalpies in kJ/mol, ±2 kJ/mol):

C=CCOCC=CO + Br → C=CCBr + OC=CCO: ΔH -13.8 kJ/mol
  broken: C-O in C=CCOCC=CO 291.0, Br-H in Br 364.7
  formed: C-Br in C=CCBr 234.9, O-H in OC=CCO 434.6